**Electron affinities of radicals, computed (isolated molecules, 298.15 K, ±2 kJ/mol)**

radical	anion	electron affinity (kJ/mol)
CC(O)C(O)[CH]C(=O)O	CC(O)C(O)[CH-]C(=O)O	232
CC(O)C(O)CC([O])=O	CC(O)C(O)CC(=O)[O-]	391